**Electron affinities of radicals, computed (gas phase, 298.15 K, ±0.5 kcal/mol)**

| radical | anion | electron affinity (kcal/mol) |
| --- | --- | --- |
| CP(C)(=O)C=CC[O] | CP(C)(=O)C=CC[O-] | 55.1 |
| CP(C)(=O)C=CC([O])=O | CP(C)(=O)C=CC(=O)[O-] | 92.0 |